**Reaction enthalpies from bond strengths, computed (isolated molecules, 298.15 K, bond dissociation enthalpies in kJ/mol, machine-learned potential, ±2 kJ/mol)**

Cc1cscc1C(=O)O + ClCl → Cl + Cc1csc(Cl)c1C(=O)O; broken H-C in Cc1cscc1C(=O)O 496.6, Cl-Cl in ClCl 242.0; formed H-Cl in Cl 431.1, C-Cl in Cc1csc(Cl)c1C(=O)O 399.3; ΔH 738.6 - 830.4 = -91.8 kJ/mol

Cc1cscc1CO + [H][H] → Cc1cscc1C + O; broken C-O in Cc1cscc1CO 341.8, H-H in [H][H] 435.4; formed C-H in Cc1cscc1C 375.3, O-H in O 496.4; ΔH 777.2 - 871.7 = -94.5 kJ/mol

Cc1cscc1N + ClCl → Cl + Cc1c(N)csc1Cl; broken H-C in Cc1cscc1N 492.0, Cl-Cl in ClCl 242.0; formed H-Cl in Cl 431.1, C-Cl in Cc1c(N)csc1Cl 413.4; ΔH 734.0 - 844.5 = -110.5 kJ/mol